**Isomers of C10H11ClO3 (computed, isolated molecules, 298.15 K, machine-learned potential, ±3 kJ/mol)**

{"isomer": "O=C(O)[C@@H](CCCl)Oc1ccccc1", "enthalpy_above_the_lowest_of_these_kj_per_mol": 0.0}
{"isomer": "CO[C@@H](Cc1ccc(Cl)cc1)C(=O)O", "enthalpy_above_the_lowest_of_these_kj_per_mol": 13.6}
{"isomer": "O=CCOCOCc1ccc(Cl)cc1", "enthalpy_above_the_lowest_of_these_kj_per_mol": 138.1}